Geometry, calculated (gas phase, Å, at the energy minimum)

C#CCC(C)(C)[N+](=O)[O-], C6H9NO2

Rotational constants (GHz): 3.201, 1.099, 0.997

18
C#CCC(C)(C)[N+](=O)[O-] C6H9NO2
C 2.044 1.695 -1.456
C 1.353 1.383 -0.520
C 0.512 0.996 0.611
C -0.327 -0.243 0.281
C 0.542 -1.462 0.016
C -1.300 0.018 -0.858
N -1.173 -0.571 1.510
O -1.906 -1.542 1.420
O -1.077 0.140 2.499
H 2.658 1.980 -2.274
H -0.146 1.821 0.878
H 1.137 0.793 1.479
H 1.190 -1.668 0.867
H -0.080 -2.332 -0.177
H 1.164 -1.263 -0.854
H -1.944 0.867 -0.630
H -1.916 -0.860 -1.034
H -0.731 0.246 -1.756

C#CCC(C)(C)c1ccccc1, C12H14

Rotational constants (GHz): 2.208, 0.540, 0.502

26
C#CCC(C)(C)c1ccccc1 C12H14
C -0.955 -2.606 3.142
C -0.955 -1.690 2.358
C -0.947 -0.584 1.402
C 0.180 -0.680 0.344
C 1.547 -0.694 1.035
C 0.018 -1.982 -0.433
C 0.063 0.550 -0.552
C -0.236 0.462 -1.911
C -0.352 1.605 -2.699
C -0.170 2.863 -2.143
C 0.133 2.968 -0.789
C 0.247 1.826 -0.008
H -0.964 -3.410 3.836
H -0.852 0.353 1.951
H -1.908 -0.551 0.886
H 2.342 -0.742 0.291
H 1.627 -1.563 1.687
H 1.703 0.198 1.640
H 0.779 -2.072 -1.208
H 0.125 -2.826 0.247
H -0.964 -2.054 -0.902
H -0.383 -0.502 -2.374
H -0.584 1.506 -3.750
H -0.260 3.750 -2.753
H 0.280 3.941 -0.339
H 0.486 1.935 1.041

C=CC(C)(C)CBr, C6H11Br

Rotational constants (GHz): 3.859, 0.835, 0.818

18
C=CC(C)(C)CBr C6H11Br
C -0.550 -2.167 0.601
C -0.917 -0.934 0.252
C 0.001 0.231 -0.038
C 1.464 -0.107 0.211
C -0.426 1.407 0.841
C -0.237 0.543 -1.517
Br 0.738 2.101 -2.174
H 0.488 -2.448 0.712
H -1.291 -2.930 0.790
H -1.976 -0.712 0.160
H 1.617 -0.390 1.253
H 1.798 -0.929 -0.422
H 2.088 0.759 -0.003
H -0.321 1.140 1.892
H 0.190 2.282 0.640
H -1.468 1.672 0.659
H 0.085 -0.282 -2.146
H -1.283 0.764 -1.711